Calculated positions (Å), a relaxed molecule. Atoms in the order of the SMILES, hydrogens last

atom x y z
C1 -0.150 -2.172 -1.759
C2 0.218 -1.688 -0.571
C3 1.464 -2.151 0.125
C4 -0.616 -0.647 0.129
C5 -0.048 0.762 0.054
O6 1.157 0.827 0.794
C7 -1.030 1.783 0.608
N8 -0.368 3.088 0.665
H9 0.451 -2.909 -2.274
H10 -1.060 -1.843 -2.245
H11 1.216 -2.557 1.107
H12 1.968 -2.923 -0.452
H13 2.144 -1.317 0.291
H14 -0.725 -0.902 1.187
H15 -1.613 -0.630 -0.317
H16 0.153 1.003 -1.000
H17 1.279 1.767 0.983
H18 -1.287 1.491 1.629
H19 -1.946 1.778 0.010
H20 -0.854 3.718 1.286
H21 -0.354 3.521 -0.249

Bonds of each atom but hydrogen, with their lengths:
C1: C2 1.335, H9 1.081, H10 1.083
C2: C1 1.335, C3 1.500, C4 1.506
C3: C2 1.500, H11 1.091, H12 1.088, H13 1.089
C4: C2 1.506, C5 1.521, H14 1.094, H15 1.092
C5: C4 1.521, O6 1.416, C7 1.521, H16 1.100
O6: C5 1.416, H17 0.967
C7: C5 1.521, N8 1.464, H18 1.093, H19 1.094
N8: C7 1.464, H20 1.009, H21 1.011

Double bond: C1=C2

C5 [C@H]: H16, O6, C7 anticlockwise seen from C4

SMILES: C=C(C)C[C@H](O)CN